# Computed geometry (isolated molecules, Å, at the energy minimum)

23
C6H14NOP
H 1.16 -1.71 2.74
C -0.43 0.17 -0.24
H 2.64 1.40 1.91
H 1.20 2.02 1.09
O 2.88 -1.62 1.58
H -3.37 1.09 -0.12
C 1.88 -0.98 2.34
H 2.35 1.00 0.20
P -1.86 -0.56 -1.07
H -0.49 -1.23 -2.96
H -0.90 0.49 -3.07
C 0.09 -0.43 0.84
N 1.13 0.01 1.63
C 1.87 1.17 1.17
H -0.35 -1.36 1.20
H -2.10 -0.75 -3.48
H 2.46 -2.12 0.88
C -2.99 0.89 -1.12
H 2.40 -0.51 3.17
H -2.49 1.78 -1.49
H -3.83 0.66 -1.77
C -1.28 -0.50 -2.81
H 0.00 1.09 -0.62
SMILES: CN(/C=C/P(C)C)CO